**Tautomeric equilibria (computed, gas phase, 298.15 K, ±0.02 eV)**

tautomer A: tautomer B | ΔH (A to B) (eV) | ΔG (A to B) (eV) | B at equilibrium (%)
- Nc1ccc(CC(O)C(O)=[N+]([O-])O)cc1: Nc1ccc(CC(O)C(O)[N+](=O)[O-])cc1 | -0.516 | -0.488 | >99
- O=C(CB(O)O)C(O)C(O)O: O=C(O)C(O)C(O)CB(O)O | -0.509 | -0.495 | >99
- O=C(C(O)O)C(O)CB(O)O: O=C(O)C(O)C(O)CB(O)O | -0.663 | -0.632 | >99
- OB(O)CC(O)=C(O)C(O)O: O=C(O)C(O)C(O)CB(O)O | -0.936 | -0.913 | >99
- OB(O)CC(O)C(O)=C(O)O: O=C(O)C(O)C(O)CB(O)O | -1.109 | -1.061 | >99
- O=C(CC(F)F)C(O)C(O)O: O=C(O)C(O)C(O)CC(F)F | -0.613 | -0.608 | >99
- OC(=CC(F)F)C(O)C(O)O: O=C(O)C(O)C(O)CC(F)F | -1.046 | -1.049 | >99
- O=C(C(O)O)C(O)CC(F)F: O=C(O)C(O)C(O)CC(F)F | -0.681 | -0.671 | >99
- OC(CC(F)F)=C(O)C(O)O: O=C(O)C(O)C(O)CC(F)F | -0.928 | -0.945 | >99
- OB(O)CC(O)C(O)C=C(O)O: O=C(O)CC(O)C(O)CB(O)O | -1.035 | -1.032 | >99
- [O-][N+](O)=CC(O)C(O)C=C(O)O: O=C(O)CC(O)C(O)C[N+](=O)[O-] | -1.452 | -1.473 | >99
- O=[N+]([O-])CC(O)C(O)C=C(O)O: O=C(O)CC(O)C(O)C[N+](=O)[O-] | -1.114 | -1.115 | >99
- O=C(O)CC(O)C(O)C=[N+]([O-])O: O=C(O)CC(O)C(O)C[N+](=O)[O-] | -0.615 | -0.630 | >99
- OC(O)=CCC(O)C(O)C(F)F: O=C(O)CCC(O)C(O)C(F)F | -0.988 | -1.015 | >99
- OCC(O)C(O)=CF: O=CC(O)C(O)CF | -0.464 | -0.459 | >99
- OCC(O)=C(O)CF: O=CC(O)C(O)CF | -0.336 | -0.316 | >99
- O=C(CF)C(O)CO: O=CC(O)C(O)CF | 0.041 | 0.053 | 11
- OC=C(O)C(O)CF: O=CC(O)C(O)CF | -0.240 | -0.235 | >99
- OC=CC(O)C(O)c1ccco1: O=CCC(O)C(O)c1ccco1 | -0.346 | -0.368 | >99
- [O-][N+](O)=C(O)C(O)CB(O)O: O=[N+]([O-])C(O)C(O)CB(O)O | -0.521 | -0.507 | >99
- [O-][N+](O)=CC(O)CO: O=[N+]([O-])CC(O)CO | -0.520 | -0.528 | >99
- C#CC=C(O)C=CC(N)O: C#CCC(=O)C=CC(N)O | -0.055 | -0.035 | 80
- C=CCC(=O)C=CC(=O)C(O)OC: C=CCC(=O)C=CC(O)C(=O)OC | -0.669 | -0.674 | >99
- CC=CC(=O)C=CC(O)C(=O)OC: C=CCC(=O)C=CC(O)C(=O)OC | 0.177 | 0.173 | <1
- CCCC(=O)C=CC(=O)C(=O)OC: C=CCC(=O)C=CC(O)C(=O)OC | 0.377 | 0.374 | <1
- C=CC=C(O)C=CC(O)C(=O)OC: C=CCC(=O)C=CC(O)C(=O)OC | -0.136 | -0.155 | >99